Geometry of C=CCC=C=Cc1ccco1, C10H10O, calculated (isolated molecules, Å, at the energy minimum)

21
C=CCC=C=Cc1ccco1
H 0.1696 -2.3200 3.0743
H -2.2304 1.7753 0.6732
O -0.4994 -0.9103 1.7185
C -1.8251 0.2961 3.0485
H 0.8341 1.4390 -3.1068
C -0.4579 -1.4557 2.9636
C -1.3385 0.1593 1.7833
C 2.5700 -0.5006 -3.3430
H -2.5080 1.0566 3.3832
H -0.9291 -0.2704 -2.4253
C -1.0081 0.6632 -0.5859
H 2.1103 -0.7112 -1.3107
H 1.2313 1.6828 -1.4049
C 1.9260 -0.1623 -2.2275
H -1.3987 -0.9745 4.8610
C -0.4372 0.4033 -1.7309
C -1.5598 0.9302 0.5774
C 0.9135 0.9413 -2.1386
C -1.2472 -0.7615 3.8183
H 3.2866 -1.3089 -3.3561
H 2.3980 0.0283 -4.2715

Rotational constants (GHz): 2.748, 0.472, 0.414